Conformers of CN[C@@]12CC[C@@H](S)C[C@@H]1C[C@@H](CCO)C2, calculated (gas phase, atoms numbered as in the SMILES, hydrogens last, ±0.1 kcal/mol)

{"conformer": "1", "shape": "C1-N2-C3-C4 69°; C5-C6-S7-H25 -59°; C10-C11-C12-C13 179°; C11-C12-C13-O14 61°; C12-C13-O14-H36 180°; N2 on C3 axial; C15 on C3 equatorial; S7 on C6 equatorial; C10 on C9 axial", "relative_energy_kcal_per_mol": 0.00}
{"conformer": "2", "shape": "C1-N2-C3-C4 68°; C5-C6-S7-H25 180°; C10-C11-C12-C13 -68°; C11-C12-C13-O14 -61°; C12-C13-O14-H36 -65°; N2 on C3 axial; C15 on C3 equatorial; S7 on C6 equatorial; C10 on C9 axial", "relative_energy_kcal_per_mol": 0.32}
{"conformer": "3", "shape": "C1-N2-C3-C4 69°; C5-C6-S7-H25 -59°; C10-C11-C12-C13 -69°; C11-C12-C13-O14 177°; C12-C13-O14-H36 62°; N2 on C3 axial; C15 on C3 equatorial; S7 on C6 equatorial; C10 on C9 axial", "relative_energy_kcal_per_mol": 0.54}
{"conformer": "4", "shape": "C1-N2-C3-C4 58°; C5-C6-S7-H25 64°; C10-C11-C12-C13 -179°; C11-C12-C13-O14 178°; C12-C13-O14-H36 178°; N2 on C3 axial; C15 on C3 equatorial; S7 on C6 equatorial; C10 on C9 axial", "relative_energy_kcal_per_mol": 0.69}
{"conformer": "5", "shape": "C1-N2-C3-C4 61°; C5-C6-S7-H25 65°; C10-C11-C12-C13 -69°; C11-C12-C13-O14 178°; C12-C13-O14-H36 -179°; N2 on C3 axial; C15 on C3 equatorial; S7 on C6 equatorial; C10 on C9 axial", "relative_energy_kcal_per_mol": 0.74}